# Computed vibrations (isolated molecules, harmonic)

## O=C(O)c1ccc(Cc2ccccc2)s1, C12H10O2S

Harmonic vibrations (cm^-1): 12, 30, 55, 79, 102, 134, 224, 251, 254, 326, 373, 410, 458, 470, 497, 558, 580, 592, 619, 629, 704, 710, 733, 767, 767, 796, 830, 838, 860, 915, 933, 944, 988, 1007, 1019, 1035, 1050, 1094, 1100, 1132, 1173, 1199, 1206, 1221, 1235, 1254, 1333, 1338, 1363, 1382, 1396, 1484, 1489, 1508, 1534, 1582, 1634, 1655, 1787, 3038, 3078, 3172, 3173, 3188, 3197, 3209, 3218, 3236, 3782
Zero-point energy: 502 kJ/mol
Entropy at 298.15 K (vibrations below 60 cm^-1 counted as 60): 480.4 J/(mol K)
Rotational constants (GHz): 1.715, 0.230, 0.219

## O=C(/C=C\Cc1ccccc1)CC(F)(F)F, C12H11F3O

Harmonic vibrations (cm^-1): 18, 23, 31, 44, 68, 97, 154, 174, 222, 292, 336, 352, 358, 408, 411, 439, 499, 535, 542, 549, 614, 628, 693, 706, 717, 761, 792, 848, 854, 865, 875, 928, 938, 959, 993, 1009, 1014, 1018, 1049, 1051, 1073, 1104, 1172, 1184, 1200, 1201, 1210, 1225, 1278, 1291, 1309, 1327, 1335, 1365, 1372, 1452, 1469, 1485, 1489, 1532, 1633, 1651, 1669, 1743, 3052, 3081, 3135, 3152, 3156, 3168, 3180, 3184, 3189, 3197, 3207
Zero-point energy: 540 kJ/mol
Entropy at 298.15 K (vibrations below 60 cm^-1 counted as 60): 510.3 J/(mol K)
Rotational constants (GHz): 1.712, 0.197, 0.188

## CSCc1nc[nH]c1N[C@H](CCO)c1ccccc1, C14H19N3OS

Harmonic vibrations (cm^-1): 12, 34, 42, 54, 74, 90, 93, 117, 136, 153, 166, 196, 228, 239, 247, 274, 322, 334, 403, 411, 413, 468, 487, 525, 553, 570, 626, 637, 657, 676, 708, 716, 743, 753, 772, 774, 801, 823, 852, 868, 868, 885, 932, 944, 957, 979, 990, 995, 999, 1010, 1018, 1048, 1081, 1094, 1098, 1116, 1125, 1134, 1172, 1193, 1201, 1212, 1243, 1258, 1278, 1290, 1303, 1320, 1334, 1348, 1357, 1378, 1386, 1405, 1408, 1434, 1462, 1470, 1471, 1480, 1487, 1488, 1502, 1511, 1529, 1550, 1632, 1650, 1655, 2950, 3022, 3037, 3049, 3058, 3078, 3090, 3121, 3143, 3151, 3166, 3181, 3190, 3198, 3208, 3264, 3526, 3641, 3674
Zero-point energy: 834 kJ/mol
Entropy at 298.15 K (vibrations below 60 cm^-1 counted as 60): 588.2 J/(mol K)
Rotational constants (GHz): 0.533, 0.238, 0.190

## CO/C(Cc1cccs1)=N\COC(F)(F)F, C9H10F3NO2S

Harmonic vibrations (cm^-1): 18, 27, 35, 48, 66, 88, 106, 154, 200, 215, 224, 248, 294, 315, 354, 434, 470, 482, 516, 551, 576, 594, 626, 642, 667, 695, 710, 758, 803, 828, 863, 866, 868, 924, 949, 1055, 1074, 1080, 1096, 1100, 1133, 1151, 1179, 1181, 1187, 1227, 1242, 1274, 1303, 1312, 1336, 1360, 1398, 1437, 1477, 1482, 1487, 1508, 1514, 1516, 1577, 1744, 3047, 3061, 3069, 3120, 3125, 3130, 3166, 3207, 3225, 3256
Zero-point energy: 497 kJ/mol
Entropy at 298.15 K (vibrations below 60 cm^-1 counted as 60): 534.3 J/(mol K)
Rotational constants (GHz): 0.856, 0.236, 0.204

## C#CCCBc1ccc(N)cc1, C10H12BN

Harmonic vibrations (cm^-1): 18, 40, 80, 115, 169, 190, 261, 302, 326, 339, 347, 400, 416, 478, 502, 542, 561, 626, 640, 644, 646, 735, 769, 832, 835, 848, 864, 888, 945, 977, 990, 1013, 1031, 1039, 1080, 1112, 1148, 1173, 1200, 1205, 1285, 1320, 1325, 1354, 1362, 1379, 1440, 1460, 1487, 1555, 1611, 1646, 1669, 2172, 2564, 2993, 3045, 3068, 3088, 3167, 3167, 3185, 3187, 3466, 3582, 3691
Zero-point energy: 512 kJ/mol
Entropy at 298.15 K (vibrations below 60 cm^-1 counted as 60): 452.0 J/(mol K)
Rotational constants (GHz): 2.387, 0.376, 0.372

## C[C@H](Br)Cc1nc(Br)ncc1F, C7H7Br2FN2

Harmonic vibrations (cm^-1): 21, 48, 72, 96, 168, 211, 246, 256, 295, 315, 338, 365, 380, 457, 505, 555, 581, 646, 657, 769, 816, 912, 916, 944, 959, 1026, 1108, 1121, 1162, 1188, 1213, 1236, 1290, 1295, 1324, 1381, 1393, 1419, 1455, 1475, 1494, 1504, 1613, 1621, 3038, 3048, 3109, 3117, 3129, 3144, 3197
Zero-point energy: 351 kJ/mol
Entropy at 298.15 K (vibrations below 60 cm^-1 counted as 60): 466.6 J/(mol K)
Rotational constants (GHz): 0.815, 0.250, 0.222